Isomers, calculated (gas phase, 298.15 K)

C10H14O3S (±3 kJ/mol)

isomer                           enthalpy above the lowest of these (kJ/mol)
C=C/C=C(\C(=O)C1CCC1)S(C)(=O)=O  193
COc1ccc(COC[S@@](C)=O)cc1        142
COc1ccc(COCOCS)cc1               101
CSCOCOCOc1ccccc1                 87
COC[C@@H](c1ccccc1)S(C)(=O)=O    48
CS(=O)(=O)COCCc1ccccc1           43
Cc1ccc(COCS(C)(=O)=O)cc1         42
CS(=O)(=O)[C@@H](CCO)c1ccccc1    0

C5H9FN2O2 (±0.8 kJ/mol)

isomer              enthalpy above the lowest of these (kJ/mol)
CO/C(CF)=N\CC(N)=O  9
CO/C(CF)=N/CC(N)=O  0

C7H8O3 (±0.8 kJ/mol)

isomer                    enthalpy above the lowest of these (kJ/mol)
C#C[C@@H](O)/C=C\C(=O)OC  2
C#C[C@@H](O)/C=C/C(=O)OC  0

C6H12ClNO (±0.8 kJ/mol)

isomer           enthalpy above the lowest of these (kJ/mol)
CN(/C=C\CO)CCCl  17
CN(/C=C/CO)CCCl  0

C11H15BrN4OS (±1.2 kJ/mol)

isomer                                             enthalpy above the lowest of these (kJ/mol)
CCOc1cc(S[C@@H]2C[C@@H](Br)C[C@@H]3N[C@H]32)nnn1   157
CCOc1cc(S[C@@H]2C[C@H](Br)C[C@@H]3N[C@@H]32)nnn1   1
CCOc1cc(S[C@@H]2C[C@@H](Br)C[C@@H]3N[C@@H]32)nnn1  0

C13H17NO2 (±1.1 kJ/mol)

isomer                                       enthalpy above the lowest of these (kJ/mol)
CC(C)[C@@H]1CC[C@@H]1c1ccc([N+](=O)[O-])cc1  9
CC(C)[C@@H]1CC[C@H]1c1ccc([N+](=O)[O-])cc1   0